Conformers, calculated (isolated molecules, atoms numbered as in the SMILES, hydrogens last, ±0.004 eV)

N#C[C@@](O)([SiH3])CCC(=O)O

conformer: shape | relative energy (eV)
1: C2-C3-O4-H11 -52°; C2-C3-C6-C7 83°; C3-C6-C7-C8 -49°; C6-C7-C8-O9 85°; C7-C8-O10-H19 174°; hydrogen bond O4-H···O9 1.97 Å | 0.000
2: C2-C3-O4-H11 56°; C2-C3-C6-C7 60°; C3-C6-C7-C8 180°; C6-C7-C8-O9 2°; C7-C8-O10-H19 -180° | 0.038
3: C2-C3-O4-H11 66°; C2-C3-C6-C7 -50°; C3-C6-C7-C8 -77°; C6-C7-C8-O9 3°; C7-C8-O10-H19 -180° | 0.041
4: C2-C3-O4-H11 60°; C2-C3-C6-C7 180°; C3-C6-C7-C8 85°; C6-C7-C8-O9 0°; C7-C8-O10-H19 -179° | 0.051
5: C2-C3-O4-H11 -7°; C2-C3-C6-C7 60°; C3-C6-C7-C8 179°; C6-C7-C8-O9 3°; C7-C8-O10-H19 -179° | 0.081

19
N#C[C@@](O)([SiH3])CCC(=O)O conformer 1, 0.000 eV
N -2.562 -0.236 -0.805
C -1.489 -0.521 -0.477
C -0.103 -0.886 -0.133
O 0.009 -1.287 1.224
Si 0.351 -2.445 -1.138
C 0.841 0.282 -0.489
C 0.916 1.374 0.589
C -0.446 1.811 1.046
O -1.079 1.249 1.911
O -0.920 2.863 0.372
H -0.389 -0.594 1.773
H 0.303 -2.097 -2.570
H 1.723 -2.810 -0.748
H -0.606 -3.516 -0.824
H 1.851 -0.108 -0.620
H 0.526 0.709 -1.441
H 1.467 2.226 0.199
H 1.434 0.981 1.461
H -1.828 3.004 0.671

19
N#C[C@@](O)([SiH3])CCC(=O)O conformer 2, 0.038 eV
N -1.816 0.163 -2.493
C -1.345 -0.259 -1.523
C -0.763 -0.849 -0.308
O -1.689 -0.752 0.782
Si -0.353 -2.688 -0.624
C 0.488 -0.077 0.108
C 0.201 1.386 0.398
C 1.444 2.118 0.814
O 2.547 1.642 0.884
O 1.186 3.407 1.108
H -2.516 -1.170 0.529
H 0.527 -2.812 -1.799
H 0.305 -3.195 0.591
H -1.633 -3.384 -0.853
H 0.898 -0.557 0.996
H 1.239 -0.160 -0.679
H -0.209 1.893 -0.479
H -0.541 1.491 1.189
H 2.031 3.801 1.359

19
N#C[C@@](O)([SiH3])CCC(=O)O conformer 3, 0.041 eV
N -0.612 0.679 2.888
C -0.083 0.104 2.032
C 0.530 -0.642 0.920
O 1.608 -1.451 1.412
Si -0.771 -1.859 0.199
C 1.207 0.338 -0.045
C 0.362 1.514 -0.506
C -0.650 1.148 -1.550
O -0.843 0.034 -1.972
O -1.334 2.216 -1.986
H 1.246 -2.132 1.986
H -0.217 -2.511 -0.993
H -0.877 -2.851 1.295
H -2.091 -1.250 -0.006
H 1.564 -0.231 -0.902
H 2.080 0.720 0.485
H -0.161 1.993 0.324
H 1.001 2.285 -0.938
H -1.961 1.895 -2.646

19
N#C[C@@](O)([SiH3])CCC(=O)O conformer 4, 0.051 eV
N 3.484 0.835 -0.980
C 2.497 0.453 -0.510
C 1.240 0.021 0.123
O 1.519 -0.940 1.152
Si 0.465 1.569 0.953
C 0.407 -0.720 -0.927
C -0.925 -1.233 -0.404
C -2.015 -0.203 -0.465
O -1.891 0.921 -0.885
O -3.180 -0.677 0.006
H 2.092 -0.536 1.810
H 0.254 2.665 0.000
H -0.764 1.169 1.656
H 1.483 1.946 1.957
H 0.247 -0.063 -1.780
H 1.010 -1.566 -1.260
H -1.262 -2.087 -0.992
H -0.840 -1.591 0.623
H -3.823 0.039 -0.076

N#C[C@@](O)([SiH3])CCCO

1: C2-C3-O4-H10 -56°; C2-C3-C6-C7 79°; C3-C6-C7-C8 -54°; C6-C7-C8-O9 77°; C7-C8-O9-H20 -139°; hydrogen bond O4-H···O9 1.90 Å | 0.000
2: C2-C3-O4-H10 -96°; C2-C3-C6-C7 43°; C3-C6-C7-C8 47°; C6-C7-C8-O9 47°; C7-C8-O9-H20 61°; hydrogen bond O4-H···O9 1.85 Å | 0.097
3: C2-C3-O4-H10 -177°; C2-C3-C6-C7 -170°; C3-C6-C7-C8 -69°; C6-C7-C8-O9 71°; C7-C8-O9-H20 66°; hydrogen bond O4-H···O9 1.79 Å | 0.135
4: C2-C3-O4-H10 55°; C2-C3-C6-C7 59°; C3-C6-C7-C8 178°; C6-C7-C8-O9 60°; C7-C8-O9-H20 178° | 0.175
5: C2-C3-O4-H10 -56°; C2-C3-C6-C7 62°; C3-C6-C7-C8 -179°; C6-C7-C8-O9 -60°; C7-C8-O9-H20 -70° | 0.193

N#C[C@@](O)([SiH3])CCCl

1: C2-C3-O4-H9 -72°; C2-C3-C6-C7 47°; C3-C6-C7-Cl8 64° | 0.000
2: C2-C3-O4-H9 56°; C2-C3-C6-C7 59°; C3-C6-C7-Cl8 179° | 0.044
3: C2-C3-O4-H9 -51°; C2-C3-C6-C7 90°; C3-C6-C7-Cl8 -55° | 0.081
4: C2-C3-O4-H9 -63°; C2-C3-C6-C7 -56°; C3-C6-C7-Cl8 179° | 0.087
5: C2-C3-O4-H9 57°; C2-C3-C6-C7 -58°; C3-C6-C7-Cl8 180° | 0.101

16
N#C[C@@](O)([SiH3])CCCl conformer 1, 0.000 eV
N 1.524 2.290 0.229
C 1.074 1.258 -0.042
C 0.491 -0.062 -0.335
O 0.337 -0.253 -1.734
Si 1.742 -1.412 0.177
C -0.824 -0.226 0.448
C -1.784 0.944 0.379
Cl -2.390 1.241 -1.285
H -0.383 0.311 -2.042
H 2.009 -1.260 1.619
H 2.972 -1.243 -0.608
H 1.099 -2.709 -0.091
H -0.586 -0.367 1.507
H -1.306 -1.136 0.090
H -2.663 0.756 0.987
H -1.312 1.869 0.698

16
N#C[C@@](O)([SiH3])CCCl conformer 2, 0.044 eV
N 1.095 0.053 2.589
C 0.676 -0.154 1.529
C 0.110 -0.471 0.209
O 1.084 -1.136 -0.605
Si -1.409 -1.609 0.436
C -0.274 0.812 -0.529
C 0.915 1.731 -0.735
Cl 0.405 3.195 -1.616
H 1.398 -1.918 -0.143
H -2.368 -0.986 1.363
H -2.005 -1.804 -0.895
H -0.908 -2.886 0.977
H -0.690 0.531 -1.497
H -1.049 1.335 0.033
H 1.686 1.250 -1.327
H 1.335 2.059 0.212

16
N#C[C@@](O)([SiH3])CCCl conformer 3, 0.081 eV
N 0.594 2.661 -1.041
C 0.351 1.682 -0.472
C -0.059 0.481 0.271
O 0.756 0.288 1.423
Si -1.809 0.823 0.960
C -0.084 -0.758 -0.650
C 1.226 -1.517 -0.706
Cl 2.600 -0.469 -1.171
H 1.679 0.328 1.147
H -2.723 0.938 -0.191
H -2.171 -0.345 1.782
H -1.789 2.060 1.750
H -0.827 -1.468 -0.275
H -0.394 -0.452 -1.648
H 1.175 -2.314 -1.442
H 1.476 -1.937 0.262

16
N#C[C@@](O)([SiH3])CCCl conformer 4, 0.087 eV
N 1.204 -1.874 -1.777
C 0.792 -0.899 -1.308
C 0.250 0.321 -0.688
O 0.742 1.480 -1.357
Si -1.637 0.401 -0.995
C 0.633 0.363 0.799
C 0.189 -0.856 1.584
Cl 0.722 -0.710 3.279
H 1.699 1.511 -1.260
H -2.263 -0.812 -0.443
H -1.862 0.489 -2.444
H -2.125 1.598 -0.290
H 0.201 1.265 1.231
H 1.720 0.452 0.873
H -0.892 -0.960 1.605
H 0.627 -1.769 1.190

N#C[C@@](O)([SiH3])CCF

1: C2-C3-O4-H9 -75°; C2-C3-C6-C7 53°; C3-C6-C7-F8 58° | 0.000
2: C2-C3-O4-H9 66°; C2-C3-C6-C7 -60°; C3-C6-C7-F8 -65° | 0.050
3: C2-C3-O4-H9 59°; C2-C3-C6-C7 -175°; C3-C6-C7-F8 72° | 0.072
4: C2-C3-O4-H9 -63°; C2-C3-C6-C7 -60°; C3-C6-C7-F8 -68° | 0.079
5: C2-C3-O4-H9 57°; C2-C3-C6-C7 61°; C3-C6-C7-F8 -179° | 0.100

16
N#C[C@@](O)([SiH3])CCF conformer 1, 0.000 eV
N 2.056 1.124 1.489
C 1.051 0.775 1.032
C -0.216 0.347 0.411
O -1.061 -0.279 1.367
Si -1.183 1.897 -0.141
C 0.085 -0.567 -0.787
C 0.995 -1.727 -0.459
F 0.426 -2.499 0.559
H -0.709 -1.158 1.546
H -1.485 2.714 1.042
H -2.410 1.421 -0.801
H -0.342 2.640 -1.097
H -0.868 -0.935 -1.167
H 0.565 0.012 -1.580
H 1.964 -1.387 -0.095
H 1.131 -2.378 -1.320

16
N#C[C@@](O)([SiH3])CCF conformer 2, 0.050 eV
N 1.635 -0.961 2.126
C 0.837 -0.852 1.295
C -0.196 -0.662 0.263
O -0.900 -1.888 0.034
Si -1.466 0.647 0.864
C 0.467 -0.339 -1.077
C 1.306 0.911 -1.070
F 0.483 2.015 -0.852
H -1.391 -2.119 0.828
H -0.827 1.797 1.515
H -2.292 1.034 -0.289
H -2.285 -0.096 1.846
H -0.319 -0.252 -1.826
H 1.098 -1.187 -1.352
H 2.054 0.900 -0.277
H 1.797 1.053 -2.030

16
N#C[C@@](O)([SiH3])CCF conformer 3, 0.072 eV
N -0.892 2.812 1.282
C -0.728 1.763 0.820
C -0.508 0.457 0.178
O -1.748 -0.257 0.080
Si 0.167 0.788 -1.593
C 0.386 -0.381 1.095
C 0.794 -1.701 0.495
F 1.719 -1.471 -0.523
H -2.370 0.260 -0.438
H 1.515 1.372 -1.533
H 0.118 -0.460 -2.365
H -0.788 1.758 -2.164
H -0.171 -0.568 2.015
H 1.280 0.187 1.352
H 1.279 -2.331 1.238
H -0.053 -2.228 0.060

16
N#C[C@@](O)([SiH3])CCF conformer 4, 0.079 eV
N 2.780 -0.137 -0.600
C 1.749 -0.227 -0.081
C 0.422 -0.330 0.548
O 0.471 -1.219 1.663
Si -0.025 1.357 1.354
C -0.590 -0.844 -0.485
C -0.760 0.030 -1.703
F -1.365 1.225 -1.330
H 0.707 -2.098 1.349
H 0.823 1.465 2.551
H -1.448 1.296 1.720
H 0.258 2.454 0.421
H -0.264 -1.833 -0.822
H -1.550 -0.961 0.017
H -1.406 -0.450 -2.435
H 0.196 0.274 -2.167

N#C[C@@](O)([SiH3])CO

1: C2-C3-O4-H8 -77°; C2-C3-C6-O7 66°; C3-C6-O7-H14 -75°; hydrogen bond O4-H···O7 2.26 Å | 0.000
2: C2-C3-O4-H8 -45°; C2-C3-C6-O7 -175°; C3-C6-O7-H14 -56° | 0.062
3: C2-C3-O4-H8 -74°; C2-C3-C6-O7 67°; C3-C6-O7-H14 173°; hydrogen bond O4-H···O7 2.21 Å | 0.074
4: C2-C3-O4-H8 65°; C2-C3-C6-O7 -67°; C3-C6-O7-H14 74° | 0.102

14
N#C[C@@](O)([SiH3])CO conformer 1, 0.000 eV
N -0.076 -2.727 0.197
C 0.075 -1.599 -0.014
C 0.233 -0.147 -0.224
O 1.546 0.155 -0.668
Si -0.947 0.446 -1.602
C -0.035 0.549 1.113
O 0.965 0.202 2.053
H 2.116 0.103 0.110
H -0.775 1.904 -1.715
H -2.325 0.116 -1.196
H -0.587 -0.240 -2.850
H -1.036 0.310 1.476
H 0.048 1.624 0.965
H 0.800 -0.696 2.355

14
N#C[C@@](O)([SiH3])CO conformer 2, 0.062 eV
N 0.881 0.078 -2.818
C 0.449 0.127 -1.744
C -0.072 0.200 -0.376
O -1.088 1.203 -0.267
Si -0.935 -1.449 0.086
C 1.077 0.520 0.581
O 0.631 0.474 1.915
H -0.790 1.998 -0.720
H 0.122 -2.446 0.325
H -1.769 -1.842 -1.061
H -1.759 -1.230 1.281
H 1.867 -0.222 0.480
H 1.490 1.502 0.327
H -0.106 1.087 1.992

14
N#C[C@@](O)([SiH3])CO conformer 3, 0.074 eV
N 2.004 -0.700 -1.873
C 1.155 -0.292 -1.201
C 0.028 0.162 -0.364
O -0.370 1.477 -0.718
Si -1.484 -0.950 -0.720
C 0.435 0.113 1.101
O 1.434 1.107 1.264
H 0.304 2.072 -0.369
H -1.135 -2.333 -0.346
H -1.802 -0.854 -2.150
H -2.589 -0.455 0.117
H -0.442 0.339 1.713
H 0.813 -0.880 1.353
H 1.649 1.192 2.194

14
N#C[C@@](O)([SiH3])CO conformer 4, 0.102 eV
N -2.005 0.027 -1.894
C -1.232 -0.210 -1.064
C -0.218 -0.453 -0.026
O -0.232 -1.811 0.404
Si 1.511 0.047 -0.681
C -0.575 0.377 1.212
O -0.455 1.757 0.948
H 0.027 -2.376 -0.329
H 1.466 1.294 -1.456
H 1.933 -1.074 -1.546
H 2.403 0.154 0.484
H -1.573 0.104 1.559
H 0.143 0.135 1.992
H -1.193 2.031 0.398

N#C[C@@H](O)CC1CCC1

1: C2-C3-O4-H11 -58°; C2-C3-C5-C6 62°; C3-C5-C6-C7 67° | 0.000
2: C2-C3-O4-H11 -60°; C2-C3-C5-C6 175°; C3-C5-C6-C7 -67° | 0.004
3: C2-C3-O4-H11 -56°; C2-C3-C5-C6 -62°; C3-C5-C6-C7 76° | 0.019
4: C2-C3-O4-H11 62°; C2-C3-C5-C6 -63°; C3-C5-C6-C7 75° | 0.031
5: C2-C3-O4-H11 65°; C2-C3-C5-C6 63°; C3-C5-C6-C7 75° | 0.046